Acidities, calculated (gas phase, 298.15 K, machine-learned potential, ±0.02 eV)

**Sc1cscc1C1CC1**

ion formed: atom, deprotonation enthalpy (eV)
[S-]c1cscc1C1CC1: S, 14.712

**Sc1cscc1S**

[S-]c1cscc1S: S, 14.293